Reaction enthalpies from bond strengths (calculated, isolated molecules, 298.15 K, bond dissociation enthalpies in kcal/mol, ±0.5 kcal/mol)

CSC(C)=[N+]=[N-] + CCl (chloromethane) → C (methane) + CSC(CCl)=[N+]=[N-]: ΔH -5.1 kcal/mol
  broken: H-C in CSC(C)=[N+]=[N-] 73.7, C-Cl in CCl (chloromethane) 83.6
  formed: H-C in C (methane) 104.7, C-Cl in CSC(CCl)=[N+]=[N-] 57.7

N#Cc1ccc(CC=[N+]=[N-])cc1 + CCl (chloromethane) → CCc1ccc(C#N)cc1 + [N-]=[N+]=CCl: ΔH 5.6 kcal/mol
  broken: C-C in N#Cc1ccc(CC=[N+]=[N-])cc1 72.5, C-Cl in CCl (chloromethane) 83.6
  formed: C-C in CCc1ccc(C#N)cc1 77.1, C-Cl in [N-]=[N+]=CCl 73.4

[N-]=[N+]=CCCc1ccccc1 + CCl (chloromethane) → CCC=[N+]=[N-] + ClCc1ccccc1 (chloromethylbenzene): ΔH 0.4 kcal/mol
  broken: C-C in [N-]=[N+]=CCCc1ccccc1 59.6, C-Cl in CCl (chloromethane) 83.6
  formed: C-C in CCC=[N+]=[N-] 71.2, C-Cl in ClCc1ccccc1 (chloromethylbenzene) 71.6

[N-]=[N+]=CC[N+](=O)[O-] + S (hydrogen sulfide) → O=[N+]([O-])CS + C=[N+]=[N-] (diazomethane): ΔH 6.9 kcal/mol
  broken: C-C in [N-]=[N+]=CC[N+](=O)[O-] 86.4, S-H in S (hydrogen sulfide) 90.9
  formed: C-S in O=[N+]([O-])CS 72.1, C-H in C=[N+]=[N-] (diazomethane) 98.3

[N-]=[N+]=CCc1ccc(Cl)cc1 + O (water) → Oc1ccc(Cl)cc1 + CC=[N+]=[N-]: ΔH 8.5 kcal/mol
  broken: C-C in [N-]=[N+]=CCc1ccc(Cl)cc1 84.6, O-H in O (water) 118.6
  formed: C-O in Oc1ccc(Cl)cc1 111.5, C-H in CC=[N+]=[N-] 83.2

[N-]=[N+]=CCc1cccs1 + S (hydrogen sulfide) → SCc1cccs1 + C=[N+]=[N-] (diazomethane): ΔH 4.0 kcal/mol
  broken: C-C in [N-]=[N+]=CCc1cccs1 70.6, S-H in S (hydrogen sulfide) 90.9
  formed: C-S in SCc1cccs1 59.2, C-H in C=[N+]=[N-] (diazomethane) 98.3